Reaction enthalpies from bond strengths, calculated (gas phase, 298.15 K, bond dissociation enthalpies in kJ/mol, ±3 kJ/mol)

O=C(Cc1ccc(Cl)cc1)NCOC(F)(F)F + Cl (hydrogen chloride) → O=C(Cc1ccc(Cl)cc1)NCCl + OC(F)(F)F: ΔH -7 kJ/mol
  broken: C-O in O=C(Cc1ccc(Cl)cc1)NCOC(F)(F)F 389, Cl-H in Cl (hydrogen chloride) 431
  formed: C-Cl in O=C(Cc1ccc(Cl)cc1)NCCl 327, O-H in OC(F)(F)F 500